Bond dissociation enthalpies (calculated, gas phase, 298.15 K, machine-learned potential, ±0.02 eV)

OC1CSC1Cl

| bond | radicals formed | bond dissociation enthalpy (eV) |
| --- | --- | --- |
| C-Cl | OC1[CH]SC1 + chlorine atom ([Cl]) | 3.421 |
| C-H | OC1CS[C]1Cl + hydrogen atom ([H]) | 4.040 |
| C-H | O[C]1CSC1Cl + hydrogen atom ([H]) | 4.115 |
| C-H | OC1[CH]SC1Cl + hydrogen atom ([H]) | 4.158 |
| C-O | hydroxyl radical ([OH]) + ClC1[CH]CS1 | 4.252 |
| O-H | [O]C1CSC1Cl + hydrogen atom ([H]) | 4.641 |

OC1CSCC2NC12Cl

| bond | radicals formed | bond dissociation enthalpy (eV) |
| --- | --- | --- |
| C-Cl | OC1CSCC2N[C]12 + chlorine atom ([Cl]) | 3.867 |
| C-H | OC1CS[CH]C2NC12Cl + hydrogen atom ([H]) | 3.931 |
| C-H | O[C]1CSCC2NC12Cl + hydrogen atom ([H]) | 3.995 |
| C-H | OC1[CH]SCC2NC12Cl + hydrogen atom ([H]) | 4.090 |
| C-O | hydroxyl radical ([OH]) + ClC12[CH]CSCC1N2 | 4.098 |
| N-H | OC1CSCC2[N]C12Cl + hydrogen atom ([H]) | 4.216 |
| C-H | OC1CSC[C]2NC21Cl + hydrogen atom ([H]) | 4.491 |
| O-H | [O]C1CSCC2NC12Cl + hydrogen atom ([H]) | 4.707 |